Conformers (calculated, gas phase, atoms numbered as in the SMILES, hydrogens last, machine-learned potential, ±0.1 kcal/mol):

COC(=O)C[C@](O)(CN)OC

conformer	shape	relative energy (kcal/mol)
1	C1-O2-C3-O4 0°; O2-C3-C5-C6 -139°; C3-C5-C6-O7 -48°; C5-C6-O7-H17 30°; C5-C6-C8-N9 178°; hydrogen bond O7-H···O4 1.87 Å	0.00
2	C1-O2-C3-O4 -1°; O2-C3-C5-C6 -125°; C3-C5-C6-O7 59°; C5-C6-O7-H17 -122°; C5-C6-C8-N9 100°; hydrogen bond O7-H···N9 1.90 Å; hydrogen bond N9-H···O4 2.20 Å	0.05
3	C1-O2-C3-O4 0°; O2-C3-C5-C6 -139°; C3-C5-C6-O7 60°; C5-C6-O7-H17 -125°; C5-C6-C8-N9 104°; hydrogen bond O7-H···N9 1.89 Å; hydrogen bond N9-H···O4 2.20 Å	0.09
4	C1-O2-C3-O4 -2°; O2-C3-C5-C6 -107°; C3-C5-C6-O7 68°; C5-C6-O7-H17 -173°; C5-C6-C8-N9 -56°	1.59

COC(=O)C[C@](O)(OC)C1CC1

conformer	shape	relative energy (kcal/mol)
1	C1-O2-C3-O4 0°; O2-C3-C5-C6 137°; C3-C5-C6-O7 60°; C5-C6-O7-H18 -44°; C5-C6-O8-C9 -180°; hydrogen bond O7-H···O4 1.91 Å	0.00
2	C1-O2-C3-O4 -3°; O2-C3-C5-C6 -55°; C3-C5-C6-O7 70°; C5-C6-O7-H18 -46°; C5-C6-O8-C9 -177°	2.10
3	C1-O2-C3-O4 0°; O2-C3-C5-C6 -127°; C3-C5-C6-O7 -55°; C5-C6-O7-H18 26°; C5-C6-O8-C9 179°; hydrogen bond O7-H···O4 1.92 Å	2.64
4	C1-O2-C3-O4 0°; O2-C3-C5-C6 144°; C3-C5-C6-O7 59°; C5-C6-O7-H18 -44°; C5-C6-O8-C9 148°; hydrogen bond O7-H···O4 1.90 Å	3.05

COC(=O)C[C@](O)(OC)Oc1ccccc1

conformer	shape	relative energy (kcal/mol)
1	C1-O2-C3-O4 0°; O2-C3-C5-C6 142°; C3-C5-C6-O7 58°; C5-C6-O7-H22 -45°; C5-C6-O8-C9 -180°; hydrogen bond O7-H···O4 1.89 Å	0.00
2	C1-O2-C3-O4 0°; O2-C3-C5-C6 145°; C3-C5-C6-O7 57°; C5-C6-O7-H22 -46°; C5-C6-O8-C9 179°; hydrogen bond O7-H···O4 1.89 Å	0.06
3	C1-O2-C3-O4 0°; O2-C3-C5-C6 147°; C3-C5-C6-O7 56°; C5-C6-O7-H22 -46°; C5-C6-O8-C9 180°; hydrogen bond O7-H···O4 1.88 Å	0.08
4	C1-O2-C3-O4 -3°; O2-C3-C5-C6 -143°; C3-C5-C6-O7 -48°; C5-C6-O7-H22 32°; C5-C6-O8-C9 177°; hydrogen bond O7-H···O4 1.84 Å	0.33
5	C1-O2-C3-O4 -3°; O2-C3-C5-C6 -56°; C3-C5-C6-O7 73°; C5-C6-O7-H22 -47°; C5-C6-O8-C9 -177°	2.41

COC(=O)C[C@](O)(OC)c1cccs1

conformer	shape	relative energy (kcal/mol)
1	C1-O2-C3-O4 1°; O2-C3-C5-C6 136°; C3-C5-C6-O7 60°; C5-C6-O7-H20 -43°; C5-C6-O8-C9 176°; hydrogen bond O7-H···O4 1.90 Å	0.00
2	C1-O2-C3-O4 0°; O2-C3-C5-C6 139°; C3-C5-C6-O7 59°; C5-C6-O7-H20 -43°; C5-C6-O8-C9 175°; hydrogen bond O7-H···O4 1.89 Å	0.00
3	C1-O2-C3-O4 0°; O2-C3-C5-C6 -138°; C3-C5-C6-O7 -60°; C5-C6-O7-H20 40°; C5-C6-O8-C9 179°; hydrogen bond O7-H···O4 1.91 Å	2.24
4	C1-O2-C3-O4 -3°; O2-C3-C5-C6 -55°; C3-C5-C6-O7 70°; C5-C6-O7-H20 -45°; C5-C6-O8-C9 178°	2.34

COC(C)(C)O

conformer	shape	relative energy (kcal/mol)
1	C1-O2-C3-C4 -177°; O2-C3-O6-H16 62°	0.00
2	C1-O2-C3-C4 64°; O2-C3-O6-H16 90°	2.34
3	C1-O2-C3-C4 -60°; O2-C3-O6-H16 -45°	3.04

CO[C@](C)(O)Br

conformer	shape	relative energy (kcal/mol)
1	C1-O2-C3-C4 -52°; O2-C3-O5-H13 -43°	0.00
2	C1-O2-C3-C4 172°; O2-C3-O5-H13 -82°	0.17
3	C1-O2-C3-C4 178°; O2-C3-O5-H13 69°	2.42
4	C1-O2-C3-C4 56°; O2-C3-O5-H13 -54°	3.16